**Conformers of FC(F)(F)[C@@H]1CC[C@@](C#Cc2ccccc2)(CCl)CS1, calculated (gas phase, atoms numbered as in the SMILES, hydrogens last, machine-learned potential, ±0.4 kJ/mol)**

{"conformer": "1", "shape": "F1-C2-C5-C6 -179°; C7-C8-C17-Cl18 61°; C2 on C5 equatorial; C9 on C8 axial; C17 on C8 equatorial", "delta_e_kj_per_mol": 0.0}
{"conformer": "2", "shape": "F1-C2-C5-C6 -52°; C7-C8-C17-Cl18 -56°; C2 on C5 axial; C9 on C8 equatorial; C17 on C8 axial", "delta_e_kj_per_mol": 1.3}
{"conformer": "3", "shape": "F1-C2-C5-C6 -60°; C7-C8-C17-Cl18 -61°; C2 on C5 equatorial; C9 on C8 axial; C17 on C8 equatorial", "delta_e_kj_per_mol": 3.3}
{"conformer": "4", "shape": "F1-C2-C5-C6 -55°; C7-C8-C17-Cl18 -176°", "delta_e_kj_per_mol": 6.6}
{"conformer": "5", "shape": "F1-C2-C5-C6 65°; C7-C8-C17-Cl18 67°", "delta_e_kj_per_mol": 14.6}